Computed geometry (isolated molecules, Å, at the energy minimum)

14
C6H2N4O2
C -1.26 1.09 -0.05
O -1.50 1.95 -0.83
C 1.37 -1.30 0.19
C 2.06 -2.39 0.79
C -0.11 0.19 -0.11
H 2.57 -0.75 -1.62
N 0.78 0.32 -1.14
N 2.65 -3.27 1.26
N 0.21 -0.78 0.71
O -2.05 0.80 1.06
C 1.73 -0.63 -0.96
N -4.05 2.21 1.37
H 0.71 1.00 -1.87
C -3.10 1.57 1.19

Structure: N#COC(=O)c1nc(C#N)c[nH]1

17
C4H9NO2Si
O 0.25 -1.38 0.67
C 1.81 0.24 -1.11
H 1.34 0.30 -2.09
H -0.58 -1.51 -2.23
C -0.20 0.73 2.47
H -1.90 0.11 1.44
Si -1.26 -0.54 -1.35
H 0.73 -1.24 1.49
C -0.97 0.63 1.23
H 2.13 -0.78 -0.91
N 0.43 0.72 3.44
H -1.20 1.63 0.86
H 2.68 0.90 -1.09
O 0.94 0.71 -0.09
H -2.52 -1.10 -0.84
H -1.53 0.72 -2.07
C -0.16 -0.13 0.17

Structure: CO[C@](O)([SiH3])CC#N

23
C8H13NO
C -1.29 -2.81 1.49
C -0.54 2.03 -1.49
H -1.04 -2.46 2.50
H 1.81 0.95 1.63
C -1.36 1.37 -2.31
H -1.19 -3.89 1.44
H -2.09 1.89 -2.91
C 0.48 1.43 -0.62
O 0.37 -2.82 -0.21
H -2.32 -2.52 1.30
C 0.59 -0.07 -0.57
H 3.03 1.30 0.40
H -0.27 -0.25 1.42
N 1.18 2.25 0.07
C -0.42 -0.66 0.41
H 1.60 -0.37 -0.28
H -1.44 -0.37 0.13
H 0.43 -0.50 -1.56
H -0.60 3.11 -1.42
H -1.33 0.29 -2.41
H 2.58 2.54 1.57
C -0.37 -2.17 0.49
C 2.20 1.72 0.96

Structure: C=C/C(CCC(C)=O)=N/C